Bonds broken and formed (calculated, gas phase, 298.15 K, bond dissociation enthalpies in kJ/mol, ±2 kJ/mol)

CN(C)C(N)(O)CC(F)F + chlorine, ClCl → hydrogen chloride, Cl + CN(C)C(N)(O)CC(F)(F)Cl
Broken: H-C in CN(C)C(N)(O)CC(F)F 427.7, Cl-Cl in chlorine, ClCl 242.0
Formed: H-Cl in hydrogen chloride, Cl 431.1, C-Cl in CN(C)C(N)(O)CC(F)(F)Cl 349.5
ΔH = 669.7 - 780.6 = -110.9 kJ/mol